# Calculated isomers (gas phase, 298.15 K)

## C10H18OS (±0.02 eV)

{"isomer": "C=C[C@@H]1CC[C@H](SC)[C@H](CO)C1", "relative_enthalpy_ev": 0.000}
{"isomer": "C=C(C)[C@H]1CC[C@H]([S@@](C)=O)CC1", "relative_enthalpy_ev": 0.370}
{"isomer": "CC(C)[C@@H]1CCC=C[C@H]1[S@](C)=O", "relative_enthalpy_ev": 0.378}
{"isomer": "CC(C)[C@@H]1C=CCC[C@H]1[S@@](C)=O", "relative_enthalpy_ev": 0.414}
{"isomer": "C[S@@](=O)C1=CCC[C@@H]1C(C)(C)C", "relative_enthalpy_ev": 0.511}
{"isomer": "C[S@@](=O)[C@H]1CC[C@H](C2CC2)CC1", "relative_enthalpy_ev": 0.713}
{"isomer": "C[S@@](=O)/C=C/[C@H]1C[C@@H]1C(C)(C)C", "relative_enthalpy_ev": 1.367}
{"isomer": "C[S@@](=O)/C(=C/C(C)(C)C)C1CC1", "relative_enthalpy_ev": 1.496}

## C6H9ClO3 (±0.02 eV)

{"isomer": "CC(=O)CCC(=O)[C@@H](O)Cl", "relative_enthalpy_ev": 0.000}
{"isomer": "CC(=O)[C@@H](O)C(=O)CCCl", "relative_enthalpy_ev": 0.153}
{"isomer": "CC(=O)CC(=O)[C@@H](O)CCl", "relative_enthalpy_ev": 0.205}
{"isomer": "CC(=O)C[C@@H](O)C(=O)CCl", "relative_enthalpy_ev": 0.225}
{"isomer": "CC(=O)[C@@H](O)CC(=O)CCl", "relative_enthalpy_ev": 0.232}
{"isomer": "O=C[C@@H](O)CC(=O)CCCl", "relative_enthalpy_ev": 0.441}
{"isomer": "COC(=O)/C=C/[C@@H](O)CCl", "relative_enthalpy_ev": 0.473}
{"isomer": "O=C(/C=C/CCO)OCCl", "relative_enthalpy_ev": 0.680}
{"isomer": "CO[C@@H](O)/C=C/C(=O)CCl", "relative_enthalpy_ev": 1.250}
{"isomer": "O=C(C[C@@H]1CO1)C[C@H](O)Cl", "relative_enthalpy_ev": 1.294}
{"isomer": "COCC(=O)/C=C\\[C@@H](O)Cl", "relative_enthalpy_ev": 1.443}
{"isomer": "O=C(CCCl)[C@@H](O)[C@@H]1CO1", "relative_enthalpy_ev": 1.452}

## C17H27BrN2OS (±0.014 eV)

{"isomer": "O=C(NC[C@@]1(Br)CC[C@@H]2C[C@@H]2C1)N[C@]12CCCC[C@@H]1CSC2", "relative_enthalpy_ev": 0.000}
{"isomer": "O=C(NC[C@@]1(Br)CC[C@@H]2C[C@H]2C1)N[C@@]12CCCC[C@H]1CSC2", "relative_enthalpy_ev": 1.189}

## C8H12O3 (±0.009 eV)

{"isomer": "CC(=O)CCC(=O)/C=C/CO", "relative_enthalpy_ev": 0.000}
{"isomer": "CC(=O)CCC(=O)/C=C\\CO", "relative_enthalpy_ev": 0.010}

## C3H4N2S2 (±0.014 eV)

{"isomer": "Nc1nc(S)cs1", "relative_enthalpy_ev": 0.000}
{"isomer": "Sc1cc(S)[nH]n1", "relative_enthalpy_ev": 0.675}

## C6H10OS3 (±0.009 eV)

{"isomer": "C=C[C@@H](S/C=C\\S)[S@@](C)=O", "relative_enthalpy_ev": 0.000}
{"isomer": "C=C[C@@H](S/C=C\\S)[S@](C)=O", "relative_enthalpy_ev": 0.002}
{"isomer": "C=C[C@@H](S/C=C/S)[S@](C)=O", "relative_enthalpy_ev": 0.057}
{"isomer": "C=C[C@@H](S/C=C/S)[S@@](C)=O", "relative_enthalpy_ev": 0.075}